# Computed electron affinities of radicals (isolated molecules, 298.15 K, machine-learned potential, ±2 kJ/mol)

radical	anion	electron affinity (kJ/mol)
Cc1cncc(C[NH])c1	Cc1cncc(C[NH-])c1	118
Cc1cncc(C[O])c1	Cc1cncc(C[O-])c1	225
Cc1cncc([NH])c1	Cc1cncc([NH-])c1	178
Cc1cncc([S])c1	Cc1cncc([S-])c1	248
N#Cc1cncc([NH])c1	N#Cc1cncc([NH-])c1	246